## Dissociation curves (computed, gas phase, molecules kept rigid in the shapes that they have in contact, zero with the same shapes far apart, ±0.004 eV)

### CP(C)CC=O and O, O···H

distance (Å),energy (eV)
1.55,-0.062
1.75,-0.237
1.95,-0.274
2.15,-0.255
2.35,-0.219
2.65,-0.165
2.95,-0.122
3.45,-0.075
3.95,-0.049
4.95,-0.025
5.95,-0.014
7.95,-0.006

### CC[C@@H]1C=C1Cl and CF, Cl···H

distance (Å),energy (eV)
2.65,-0.054
2.85,-0.103
3.05,-0.114
3.25,-0.107
3.45,-0.094
3.75,-0.073
4.05,-0.055
4.55,-0.034
5.05,-0.022
6.05,-0.009
7.05,-0.005
9.05,-0.002

### C[S@@](=O)/C=C/P and c1ccoc1, P···O

distance (Å),energy (eV)
3.36,-0.148
3.56,-0.201
3.76,-0.214
3.96,-0.206
4.16,-0.188
4.46,-0.154
4.76,-0.121
5.26,-0.078
5.76,-0.049
6.76,-0.019
7.76,-0.007
9.76,-0.001

### CO and Oc1ccccn1, O···H

distance (Å),energy (eV)
1.38,-0.163
1.58,-0.455
1.78,-0.518
1.98,-0.485
2.18,-0.417
2.48,-0.310
2.78,-0.220
3.28,-0.120
3.78,-0.065
4.78,-0.020
5.78,-0.006
7.78,-0.001

### [OH3+] and C=C, H···C

distance (Å),energy (eV)
1.49,-0.611
1.69,-0.925
1.89,-0.998
2.09,-0.953
2.29,-0.854
2.59,-0.678
2.89,-0.520
3.39,-0.327
3.89,-0.211
4.89,-0.100
5.89,-0.053
7.89,-0.021

### Clc1ccco1 and NC=O, C···O

distance (Å),energy (eV)
2.81,-0.068
3.01,-0.173
3.21,-0.195
3.41,-0.184
3.61,-0.160
3.91,-0.123
4.21,-0.093
4.71,-0.059
5.21,-0.039
6.21,-0.019
7.21,-0.011
9.21,-0.005